Effects of one substituent (computed, isolated molecules, 298.15 K, machine-learned potential, ±2 kJ/mol)

Bond dissociation enthalpy:

| substituent | molecule | product | bond dissociation enthalpy (kJ/mol) |
| --- | --- | --- | --- |
| benzyl | CSCC(N)CCc1ccccc1 | CSC[CH]CCc1ccccc1 + [NH2] | 351 |
| mercapto | CSCC(N)CS | CSC[CH]CS + [NH2] | 358 |
| methyl | CCC(N)CSC | CC[CH]CSC + [NH2] | 359 |
| vinyl | C=CCC(N)CSC | C=CC[CH]CSC + [NH2] | 360 |
| hydroxy | CSCC(N)CO | CSC[CH]CO + [NH2] | 362 |
| methoxy | COCC(N)CSC | COC[CH]CSC + [NH2] | 363 |
| acetamido | CSCC(N)CNC(C)=O | CSC[CH]CNC(C)=O + [NH2] | 365 |
| cyano | CSCC(N)CC#N | CSC[CH]CC#N + [NH2] | 366 |

| substituent | molecule | product | bond dissociation enthalpy (kJ/mol) |
| --- | --- | --- | --- |
| 4-cyanophenyl | N#Cc1ccc(C(O)Cc2ccc(F)cc2)cc1 | N#Cc1ccc([CH]O)cc1 + [CH2]c1ccc(F)cc1 | 262 |
| methoxycarbonyl | COC(=O)C(O)Cc1ccc(F)cc1 | COC(=O)[CH]O + [CH2]c1ccc(F)cc1 | 272 |
| silyl | OC([SiH3])Cc1ccc(F)cc1 | O[CH][SiH3] + [CH2]c1ccc(F)cc1 | 291 |
| acetamido | CC(=O)NC(O)Cc1ccc(F)cc1 | CC(=O)N[CH]O + [CH2]c1ccc(F)cc1 | 312 |
| fluoromethyl | OC(CF)Cc1ccc(F)cc1 | O[CH]CF + [CH2]c1ccc(F)cc1 | 314 |
| H | OCCc1ccc(F)cc1 | [CH2]O + [CH2]c1ccc(F)cc1 | 316 |

Proton affinity:

| substituent | molecule | product | proton affinity (kJ/mol) |
| --- | --- | --- | --- |
| cyanomethyl | N#CCNC(=S)NOC(F)(F)F | N#CCNC(=[SH+])NOC(F)(F)F | 833 |
| H | NC(=S)NOC(F)(F)F | NC(=[SH+])NOC(F)(F)F | 853 |
| acetyl | CC(=O)NC(=S)NOC(F)(F)F | CC(=O)NC(=[SH+])NOC(F)(F)F | 865 |
| methoxycarbonyl | COC(=O)NC(=S)NOC(F)(F)F | COC(=O)NC(=[SH+])NOC(F)(F)F | 867 |
| methyl | CNC(=S)NOC(F)(F)F | CNC(=[SH+])NOC(F)(F)F | 869 |
| propynyl | CC#CNC(=S)NOC(F)(F)F | CC#CNC(=[SH+])NOC(F)(F)F | 871 |
| isopropyl | CC(C)NC(=S)NOC(F)(F)F | CC(C)NC(=[SH+])NOC(F)(F)F | 882 |
| aminomethyl | NCNC(=S)NOC(F)(F)F | NCNC(=[SH+])NOC(F)(F)F | 886 |